## Computed electron affinities of radicals (isolated molecules, 298.15 K, machine-learned potential, ±0.5 kcal/mol)

radical: anion; electron affinity (kcal/mol)
COC1CO[C](C(N)=O)C1: COC1CO[C-](C(N)=O)C1; 22.8
COC1COC(C([NH])=O)C1: COC1COC(C([NH-])=O)C1; 70.5
COC1CO[C](C=O)C1: COC1CO[C-](C=O)C1; 28.0
COC1COC(C[NH])C1: COC1COC(C[NH-])C1; 22.9
COC1COC(C[O])C1: COC1COC(C[O-])C1; 49.9
COC1COC([O])C1: COC1COC([O-])C1; 56.1
COOC1C[C](C#N)CO1: COOC1C[C-](C#N)CO1; 40.1